Conformers of FC(F)(F)c1ccc(CP)cc1 (computed, gas phase, atoms numbered as in the SMILES, hydrogens last, ±0.4 kJ/mol)

| conformer | shape | relative energy (kJ/mol) |
| --- | --- | --- |
| 1 | F1-C2-C5-C6 32°; C7-C8-C9-P10 -89°; C8-C9-P10-H17 -47° | 0.00 |
| 2 | F1-C2-C5-C6 32°; C7-C8-C9-P10 -93°; C8-C9-P10-H17 71° | 2.21 |